## Bond lengths and angles (computed, gas phase, atoms numbered as in the SMILES, hydrogens last)

### C=C(CC)c1ccc(C(=O)O)cn1

bond,length (Å)
C1=C2,1.339
C2-C3,1.503
C3-C4,1.527
C2-C5,1.482
C5:C6,1.401
C6:C7,1.380
C7:C8,1.393
C8-C9,1.479
C9=O10,1.205
C9-O11,1.348
C8:C12,1.392
C12:N13,1.333
N13:C5,1.341

angle,value (degrees)
C1-C2-C3,122.2
C1-C2-C5,120.7
C3-C2-C5,117.1
C2-C3-C4,112.1
C2-C5-C6,121.7
C2-C5-N13,116.3
C6-C5-N13,122.1
C5-C6-C7,119.2
C6-C7-C8,118.7
C7-C8-C9,119.0
C7-C8-C12,118.3
C9-C8-C12,122.6
C8-C9-O10,124.5
C8-C9-O11,112.9

### C=C(CC)n1nnc(Cc2ncc([N+](=O)[O-])[nH]2)n1

bond,length (Å)
C1=C2,1.331
C2-C3,1.498
C3-C4,1.519
C2-N5,1.428
N5:N6,1.321
N6:N7,1.309
N7:C8,1.353
C8-C9,1.490
C9-C10,1.494
C10:N11,1.323
N11:C12,1.366
C12:C13,1.368
C13-N14,1.420
N14=O15,1.222
N14-O16,1.228
C13:N17,1.365
C8:N18,1.323
N18:N5,1.330
N17:C10,1.352

angle,value (degrees)
C1-C2-C3,127.4
C1-C2-N5,118.5
C3-C2-N5,114.0
C2-C3-C4,113.4
C2-N5-N6,122.1
C2-N5-N18,124.1
N6-N5-N18,113.7
N5-N6-N7,106.1
N6-N7-C8,106.3
N7-C8-C9,123.9
N7-C8-N18,112.1
C9-C8-N18,123.9
C8-C9-C10,113.9
C9-C10-N11,124.0